# Enthalpies of isomers (calculated, gas phase, 298.15 K)

## C5H9F2N (±0.18 kcal/mol)

isomer: relative enthalpy (kcal/mol)
F[C@@H]1CCC[C@H](F)N1: 0.0
F[C@@H]1CCC[C@@H](F)N1: 1.9

## C6H10N2O2 (±0.5 kcal/mol)

CC[C@@](O)(C#N)CC(N)=O: 0.0
CC(=O)NN1CCCC1=O: 10.3
N#CC[C@@H](O)CC(=O)CN: 18.8
CN[C@@H](C)Oc1ccon1: 53.6
OCCn1cccc1NO: 59.5

## C8H5Cl2N3OS (±0.2 kcal/mol)

Nc1nc(C#CCl)c(/C=N/O)c(S)c1Cl: 0.0
Nc1nc(C#CCl)c(/C=N\O)c(S)c1Cl: 3.5

## C13H24OS2 (±0.3 kcal/mol)

CC(C)C1(C(C)C)COCS[C@@H]2CSC[C@H]21: 0.0
CC(C)C1(C(C)C)COCS[C@@H]2CSC[C@@H]21: 2.2

## C11H9N7O5 (±0.3 kcal/mol)

CC(=O)Nc1nc(/N=N/c2ccnc(C(=O)OC(N)=O)n2)co1: 0.0
CC(=O)Nc1nc(/N=N\c2ccnc(C(=O)OC(N)=O)n2)co1: 2.2

## C11H23NS3 (±0.2 kcal/mol)

CS[C@@H]1CC[C@H](N(C)C)SC[C@H](SC)C1: 0.0
CS[C@@H]1CC[C@H](N(C)C)SC[C@@H](SC)C1: 0.9
CS[C@@H]1CC[C@@H](N(C)C)SC[C@@H](SC)C1: 1.1
CS[C@@H]1CC[C@@H](N(C)C)SC[C@H](SC)C1: 2.4

## C12H13NO (±0.2 kcal/mol)

Nc1ccc(/C=C/C=C/[C@@H]2CO2)cc1: 0.0
Nc1ccc(/C=C/C=C\[C@@H]2CO2)cc1: 1.5
Nc1ccc(/C=C\C=C\[C@@H]2CO2)cc1: 2.5
Nc1ccc(/C=C\C=C/[C@@H]2CO2)cc1: 4.0

## C7H10S (±0.4 kcal/mol)

C#C[C@@H]1CCCSC1: 0.0
C#C[C@@H]1CCCCS1: 1.2
C#C[C@@H]1C[C@@H](C)CS1: 1.8